Isomers (calculated, gas phase, 298.15 K)

C8H15NO3S (±1 kJ/mol)

isomer: relative enthalpy (kJ/mol)
- C=C(C)C/C(=N\CS(C)(=O)=O)OC: 0.0
- C=C(C)C/C(=N/CS(C)(=O)=O)OC: 12.6

C7H12N2OS (±0.9 kJ/mol)

- C=CCC[C@](N)(C#N)[S@@](C)=O: 0.0
- C=CCC[C@](N)(C#N)[S@](C)=O: 12.7

C5H9NO3 (±1.7 kJ/mol)

- COC(=N)CCC(=O)O: 0.0
- CC(=N)OCOC(C)=O: 17.1
- COC(=N)COC(C)=O: 38.6
- COC(=O)COC(C)=N: 41.2
- CC(=O)CC(=N)OCO: 47.7
- COCOC(=N)CC=O: 139.8

C9H10N2OS (±2 kJ/mol)

- O=CNC(=S)NCc1ccccc1: 0.0
- CC(=O)C[C@](N)(C#N)c1cccs1: 96.3
- CSC[C@](O)(C#N)c1ccncc1: 112.5

C6H9NS (±0.8 kJ/mol)

- CC#C/C=N\CSC: 0.0
- CC#C/C=N/CSC: 2.2

C7H5N3 (±1.9 kJ/mol)

- c1cnc2ncncc2c1: 0.0
- c1cnc2ccnnc2c1: 92.3